## Isomers (calculated, isolated molecules, 298.15 K, from a machine-learned potential, ±0.3 kcal/mol)

### C14H13N

isomer,relative enthalpy (kcal/mol)
C#CC[C@@H]1CC[C@@H]1c1ccc(C#N)cc1,1.6
C#CC[C@@H]1CC[C@H]1c1ccc(C#N)cc1,0.0

### C11H24N3P

isomer,relative enthalpy (kcal/mol)
CP(C)CN[C@@H]1CC[C@@H]2NCCC[C@H]2N1,5.4
CP(C)CN[C@@H]1CC[C@H]2NCCC[C@H]2N1,4.5
CP(C)CN[C@@H]1CC[C@@H]2NCCC[C@@H]2N1,2.2
CP(C)CN[C@@H]1CC[C@H]2NCCC[C@@H]2N1,0.0

### C13H18N2O

isomer,relative enthalpy (kcal/mol)
C=C[C@@H](OC/C=C\N(C)C)c1ccncc1,4.8
C=C[C@@H](OC/C=C/N(C)C)c1ccncc1,0.0

### C13H23FN2O2

isomer,relative enthalpy (kcal/mol)
CO[C@@H]1C[C@@H](/N=N/[C@@H]2CCCOCC2)CC[C@@H]1F,3.8
CO[C@@H]1C[C@@H](/N=N/[C@H]2CCCOCC2)CC[C@@H]1F,3.2
CO[C@@H]1C[C@@H](/N=N/[C@H]2CCCOCC2)CC[C@H]1F,0.7
CO[C@@H]1C[C@@H](/N=N/[C@@H]2CCCOCC2)CC[C@H]1F,0.0